# Electron affinities of radicals (calculated, gas phase, 298.15 K, machine-learned potential, ±0.019 eV)

{"radical": "CCC#C[CH]C(=O)OC", "anion": "CCC#C[CH-]C(=O)OC", "electron_affinity_ev": 1.820}
{"radical": "CC(C)(O)CC[O]", "anion": "CC(C)(O)CC[O-]", "electron_affinity_ev": 2.613}
{"radical": "CC(C)([O])CCO", "anion": "CC(C)([O-])CCO", "electron_affinity_ev": 2.676}